Effects of one substituent, computed (gas phase, 298.15 K, ±2 kJ/mol)

**Bond dissociation enthalpy**

substituent	molecule	product	bond dissociation enthalpy (kJ/mol)
cyano	N#CN1CCN(c2ccccc2)CC1	N#CN1[CH]CN(c2ccccc2)CC1 + [H]	401.6
formyl	O=CN1CCN(c2ccccc2)CC1	O=CN1[CH]CN(c2ccccc2)CC1 + [H]	395.3
fluoro	FN1CCN(c2ccccc2)CC1	FN1[CH]CN(c2ccccc2)CC1 + [H]	408.0
ethynyl	C#CN1CCN(c2ccccc2)CC1	C#CN1[CH]CN(c2ccccc2)CC1 + [H]	405.2
ethyl	CCN1CCN(c2ccccc2)CC1	CCN1[CH]CN(c2ccccc2)CC1 + [H]	390.0
carboxy	O=C(O)N1CCN(c2ccccc2)CC1	O=C(O)N1[CH]CN(c2ccccc2)CC1 + [H]	387.2
hydroxymethyl	OCN1CCN(c2ccccc2)CC1	OCN1[CH]CN(c2ccccc2)CC1 + [H]	388.6
isopropyl	CC(C)N1CCN(c2ccccc2)CC1	CC(C)N1[CH]CN(c2ccccc2)CC1 + [H]	359.5
aminomethyl	NCN1CCN(c2ccccc2)CC1	NCN1[CH]CN(c2ccccc2)CC1 + [H]	388.1
mercapto	SN1CCN(c2ccccc2)CC1	SN1[CH]CN(c2ccccc2)CC1 + [H]	397.2
methoxycarbonyl	COC(=O)N1CCN(c2ccccc2)CC1	COC(=O)N1[CH]CN(c2ccccc2)CC1 + [H]	396.4
methylsulfonyl	CS(=O)(=O)N1CCN(c2ccccc2)CC1	CS(=O)(=O)N1[CH]CN(c2ccccc2)CC1 + [H]	399.9

**Deprotonation enthalpy**

substituent	molecule	product	deprotonation enthalpy (kJ/mol)
cyano	COCC(O)CC#N	COCC(O)[CH-]C#N	1535.3
carbamoyl	COCC(O)CC(N)=O	COCC(O)[CH-]C(N)=O	1526.0
acetyl	COCC(O)CC(C)=O	COCC(O)[CH-]C(C)=O	1493.4
nitro	COCC(O)C[N+](=O)[O-]	COCC(O)[CH-][N+](=O)[O-]	1448.0
methoxycarbonyl	COCC(O)CC(=O)OC	COCC(O)[CH-]C(=O)OC	1521.9
methylsulfonyl	COCC(O)CS(C)(=O)=O	COCC(O)[CH-]S(C)(=O)=O	1513.8
formyl	COCC(O)CC=O	COCC(O)[CH-]C=O	1482.4
carboxy	COCC(O)CC(=O)O	COCC(O)[CH-]C(=O)O	1501.4

substituent	molecule	product	deprotonation enthalpy (kJ/mol)
carboxy	CN(C)CC#CCC(=O)O	CN(C)CC#C[CH-]C(=O)O	1462.9
acetyl	CC(=O)CC#CCN(C)C	CC(=O)[CH-]C#CCN(C)C	1458.7
formyl	CN(C)CC#CCC=O	CN(C)CC#C[CH-]C=O	1444.8
cyano	CN(C)CC#CCC#N	CN(C)CC#C[CH-]C#N	1460.8
methylsulfonyl	CN(C)CC#CCS(C)(=O)=O	CN(C)CC#C[CH-]S(C)(=O)=O	1459.7
nitro	CN(C)CC#CC[N+](=O)[O-]	CN(C)CC#C[CH-][N+](=O)[O-]	1420.7
methoxycarbonyl	COC(=O)CC#CCN(C)C	COC(=O)[CH-]C#CCN(C)C	1470.7
carbamoyl	CN(C)CC#CCC(N)=O	CN(C)CC#C[CH-]C(N)=O	1482.1